## Conformers (calculated, gas phase, atoms numbered as in the SMILES, hydrogens last, machine-learned potential, ±0.4 kJ/mol)

### Nc1ccc(/C=C\[C@@H]2C[C@H]2Br)cc1

conformer: shape | relative energy (kJ/mol)
1: H14-N1-C2-C3 -155°; C4-C5-C6-C7 -35°; C6-C7-C8-C9 -170° | 0.00
2: H14-N1-C2-C3 -157°; C4-C5-C6-C7 32°; C6-C7-C8-C9 116° | 3.15
3: H14-N1-C2-C3 -26°; C4-C5-C6-C7 -33°; C6-C7-C8-C9 -46° | 6.19
4: H14-N1-C2-C3 27°; C4-C5-C6-C7 -33°; C6-C7-C8-C9 -45° | 6.37

### Nc1ccc(/C=C/[C@@H]2C[C@@H]2CCO)cc1

1: H16-N1-C2-C3 -157°; C4-C5-C6-C7 -7°; C6-C7-C8-C9 -160°; C9-C10-C11-C12 -163°; C10-C11-C12-O13 52° | 0.00
2: H16-N1-C2-C3 -157°; C4-C5-C6-C7 -13°; C6-C7-C8-C9 -151°; C9-C10-C11-C12 -149°; C10-C11-C12-O13 -177° | 0.48
3: H16-N1-C2-C3 27°; C4-C5-C6-C7 13°; C6-C7-C8-C9 -18°; C9-C10-C11-C12 86°; C10-C11-C12-O13 -64° | 2.57
4: H16-N1-C2-C3 -156°; C4-C5-C6-C7 170°; C6-C7-C8-C9 -19°; C9-C10-C11-C12 82°; C10-C11-C12-O13 62° | 4.57
5: H16-N1-C2-C3 -157°; C4-C5-C6-C7 3°; C6-C7-C8-C9 140°; C9-C10-C11-C12 83°; C10-C11-C12-O13 177° | 11.72

### Nc1ccc(/C=C\[C@@H]2C[C@@H]2CCO)cc1

1: H16-N1-C2-C3 156°; C4-C5-C6-C7 -39°; C6-C7-C8-C9 -162°; C9-C10-C11-C12 -162°; C10-C11-C12-O13 54° | 0.00
2: H16-N1-C2-C3 -156°; C4-C5-C6-C7 -28°; C6-C7-C8-C9 -177°; C9-C10-C11-C12 -148°; C10-C11-C12-O13 -58° | 0.46
3: H16-N1-C2-C3 -156°; C4-C5-C6-C7 150°; C6-C7-C8-C9 -173°; C9-C10-C11-C12 90°; C10-C11-C12-O13 -64° | 3.58
4: H16-N1-C2-C3 26°; C4-C5-C6-C7 144°; C6-C7-C8-C9 -163°; C9-C10-C11-C12 -149°; C10-C11-C12-O13 -61° | 4.60
5: H16-N1-C2-C3 -27°; C4-C5-C6-C7 147°; C6-C7-C8-C9 -166°; C9-C10-C11-C12 -151°; C10-C11-C12-O13 -179° | 5.11

### Nc1ccc(/C=C\[C@@H]2C[C@H]2CCO)cc1

1: H16-N1-C2-C3 26°; C4-C5-C6-C7 -132°; C6-C7-C8-C9 126°; C9-C10-C11-C12 156°; C10-C11-C12-O13 59° | 0.00
2: H16-N1-C2-C3 157°; C4-C5-C6-C7 142°; C6-C7-C8-C9 -151°; C9-C10-C11-C12 156°; C10-C11-C12-O13 180° | 2.14
3: H16-N1-C2-C3 -156°; C4-C5-C6-C7 149°; C6-C7-C8-C9 -166°; C9-C10-C11-C12 -87°; C10-C11-C12-O13 67° | 4.73
4: H16-N1-C2-C3 -27°; C4-C5-C6-C7 34°; C6-C7-C8-C9 117°; C9-C10-C11-C12 -83°; C10-C11-C12-O13 -179° | 5.26
5: H16-N1-C2-C3 -157°; C4-C5-C6-C7 -120°; C6-C7-C8-C9 164°; C9-C10-C11-C12 149°; C10-C11-C12-O13 -179° | 7.11

### Nc1ccc(/C=C/[C@@H]2C[C@H]2[SiH3])cc1

1: H14-N1-C2-C3 -26°; C4-C5-C6-C7 173°; C6-C7-C8-C9 -149° | 0.00
2: H14-N1-C2-C3 -27°; C4-C5-C6-C7 170°; C6-C7-C8-C9 -21° | 5.34
3: H14-N1-C2-C3 26°; C4-C5-C6-C7 170°; C6-C7-C8-C9 -20° | 5.38
4: H14-N1-C2-C3 155°; C4-C5-C6-C7 177°; C6-C7-C8-C9 91° | 5.45

### Nc1ccc(/C=C\[C@@H]2C[C@@H]2[SiH3])cc1

1: H14-N1-C2-C3 -27°; C4-C5-C6-C7 145°; C6-C7-C8-C9 -167° | 0.00
2: H14-N1-C2-C3 27°; C4-C5-C6-C7 -148°; C6-C7-C8-C9 129° | 3.05
3: H14-N1-C2-C3 -26°; C4-C5-C6-C7 -153°; C6-C7-C8-C9 134° | 3.73
4: H14-N1-C2-C3 26°; C4-C5-C6-C7 150°; C6-C7-C8-C9 -47° | 5.08
5: H14-N1-C2-C3 -157°; C4-C5-C6-C7 148°; C6-C7-C8-C9 -45° | 5.29